Computed positions (Å), displacements from the relaxed shape (Å), forces (eV/Å, ±0.009) and work on the way back, half of force times distance (eV), distorted molecules. Atoms in the order of the SMILES, hydrogens last

O=C(O)[SiH2]OCBr:

atom x y z dx dy dz Fx Fy Fz work
O1 -1.324 1.445 0.054 -0.062 0.045 0.018 0.396 -1.450 1.460 0.032
C2 -1.067 0.570 0.891 -0.079 -0.017 0.004 0.870 -0.037 -3.158 0.040
O3 -1.286 0.654 2.158 0.009 -0.118 -0.030 -2.222 5.031 2.621 0.346
Si4 -0.134 -1.180 0.568 -0.028 -0.109 0.037 1.295 4.538 -4.451 0.348
O5 0.385 -1.060 -1.164 0.026 0.002 -0.123 -1.681 -1.496 3.414 0.233
C6 0.936 0.010 -1.849 -0.014 0.021 -0.133 -4.339 3.903 12.699 0.773
Br7 2.599 0.590 -0.771 0.045 -0.067 0.026 -0.347 0.180 -0.431 0.019
H8 -1.718 1.768 2.334 0.026 0.141 0.079 1.662 -4.547 -0.805 0.331
H9 0.979 -1.262 1.402 -0.036 -0.039 -0.062 1.274 -0.154 0.927 0.049
H10 -1.048 -2.130 0.799 0.025 0.036 0.140 -2.052 -2.504 0.096 0.064
H11 0.269 0.810 -1.710 -0.025 -0.040 0.076 -0.316 1.416 -1.234 0.071
H12 1.319 -0.441 -2.498 0.022 -0.083 0.183 5.462 -4.883 -11.140 0.757

Sum of the work: 3.063 eV. Energy above the relaxed shape: 3.261 eV

C#CC[C@@H](O)[C@H](O)CCN:

atom x y z dx dy dz Fx Fy Fz work
C1 -1.908 -0.540 -2.850 -0.002 -0.020 0.008 2.040 0.283 0.450 0.003
C2 -0.728 -0.385 -2.593 0.008 0.002 0.010 -1.348 -0.368 -0.310 0.007
C3 0.687 -0.264 -2.264 0.004 -0.014 0.013 0.021 -0.323 -0.726 0.002
C4 0.968 0.726 -1.174 -0.005 -0.016 -0.017 0.678 0.087 1.305 0.013
O5 0.827 2.037 -1.648 0.048 -0.002 0.031 0.096 -1.111 -2.298 0.032
C6 0.113 0.562 0.073 -0.002 0.004 -0.011 1.135 -0.716 0.983 0.008
O7 0.469 1.629 0.928 -0.001 -0.014 -0.005 -0.110 0.479 0.741 0.005
C8 0.310 -0.776 0.800 -0.011 0.010 0.036 0.429 -0.430 -1.637 0.034
C9 -0.559 -1.018 1.997 0.039 -0.025 0.037 -1.642 0.885 -1.407 0.069
N10 -0.295 -0.032 3.000 0.023 -0.025 -0.014 -2.693 1.084 0.645 0.049
H11 -2.913 -0.646 -3.094 0.022 -0.025 0.004 -0.899 -0.089 -0.206 0.009
H12 1.098 -1.256 -2.002 0.013 -0.027 0.009 -0.195 0.476 -0.072 0.008
H13 1.219 0.086 -3.157 -0.007 -0.005 0.002 -0.015 -0.141 0.150 -0.001
H14 2.011 0.562 -0.868 -0.011 -0.051 -0.010 0.023 0.063 0.029 0.002
H15 0.698 2.598 -0.925 -0.044 -0.029 -0.007 -0.221 1.158 1.800 0.018
H16 -0.891 0.658 -0.218 0.045 0.007 -0.002 -1.646 0.125 -0.434 0.036
H17 0.098 1.438 1.825 -0.019 0.008 0.012 0.302 -0.040 -0.853 0.008
H18 0.137 -1.588 0.071 0.014 -0.003 0.024 -0.091 0.209 0.249 -0.002
H19 1.361 -0.857 1.051 -0.005 0.018 -0.024 0.381 0.036 0.285 0.004
H20 -1.612 -0.850 1.661 0.019 -0.003 0.021 0.609 -0.307 0.282 -0.009
H21 -0.479 -2.036 2.299 0.032 -0.012 -0.016 0.125 -0.874 0.497 -0.003
H22 -1.028 -0.008 3.731 -0.009 0.048 -0.010 0.725 -0.096 -0.718 0.002
H23 0.543 -0.204 3.438 -0.028 0.010 -0.014 2.297 -0.390 1.245 0.043

Sum of the work: 0.339 eV. Energy above the relaxed shape: 0.338 eV